**Calculated geometry and vibrations (gas phase, Å, at the energy minimum)**

**C=C[C@@H](C[C@H](C=C)c1cccs1)OC(F)(F)F, C12H13F3OS**

30
C=C[C@@H](C[C@H](C=C)c1cccs1)OC(F)(F)F C12H13F3OS
C 3.50 -0.10 0.22
C 2.55 0.75 0.59
C 1.16 0.70 0.04
C 0.15 0.39 1.12
C -1.30 0.32 0.61
C -2.29 0.04 1.70
C -2.01 -0.21 2.98
C -1.45 -0.70 -0.49
C -1.47 -2.07 -0.36
C -1.58 -2.74 -1.61
C -1.65 -1.87 -2.66
S -1.57 -0.24 -2.14
O 0.75 1.98 -0.51
C 1.42 2.45 -1.57
F 1.65 1.52 -2.49
F 0.69 3.42 -2.12
F 2.60 2.98 -1.24
H 3.32 -0.85 -0.53
H 4.49 -0.07 0.67
H 2.74 1.52 1.34
H 1.11 -0.04 -0.76
H 0.42 -0.57 1.56
H 0.22 1.15 1.90
H -1.54 1.30 0.18
H -3.33 0.03 1.38
H -2.81 -0.41 3.69
H -1.00 -0.22 3.36
H -1.41 -2.57 0.59
H -1.62 -3.81 -1.73
H -1.74 -2.09 -3.71

Harmonic vibrations (cm^-1): 22, 28, 40, 57, 68, 80, 90, 117, 152, 183, 192, 233, 273, 312, 325, 343, 414, 438, 463, 502, 521, 535, 573, 608, 617, 633, 641, 681, 710, 728, 757, 773, 845, 850, 868, 918, 928, 936, 956, 961, 977, 998, 1017, 1026, 1056, 1065, 1094, 1117, 1135, 1168, 1171, 1200, 1236, 1257, 1271, 1286, 1292, 1319, 1330, 1341, 1363, 1387, 1400, 1405, 1456, 1468, 1473, 1483, 1572, 1689, 1696, 3041, 3046, 3079, 3100, 3147, 3150, 3160, 3166, 3205, 3222, 3243, 3243, 3254
Zero-point energy: 143.2 kcal/mol
Entropy at 298.15 K (vibrations below 60 cm^-1 counted as 60): 557.2 J/(mol K)
Rotational constants (GHz): 0.547, 0.311, 0.262

**C=C[C@H](C[C@H](C=C)c1ccccc1)c1cccs1, C17H18S**

36
C=C[C@H](C[C@H](C=C)c1ccccc1)c1cccs1 C17H18S
C -2.07 2.34 -2.93
C -1.54 2.27 -1.70
C -0.44 1.33 -1.31
C -0.96 0.29 -0.30
C 0.09 -0.76 0.09
C 0.47 -1.60 -1.10
C 1.69 -1.62 -1.65
C -0.40 -1.62 1.22
C -1.58 -2.36 1.11
C -2.03 -3.15 2.17
C -1.30 -3.21 3.35
C -0.13 -2.47 3.48
C 0.31 -1.69 2.42
C 0.75 2.07 -0.78
C 1.99 2.18 -1.35
C 2.90 2.95 -0.57
C 2.34 3.41 0.58
S 0.71 2.91 0.73
H -1.70 1.71 -3.72
H -2.87 3.02 -3.16
H -1.93 2.92 -0.92
H -0.11 0.80 -2.21
H -1.30 0.81 0.61
H -1.84 -0.20 -0.73
H 0.99 -0.23 0.43
H -0.32 -2.21 -1.53
H 1.91 -2.24 -2.50
H 2.49 -1.01 -1.24
H -2.16 -2.33 0.20
H -2.94 -3.72 2.06
H -1.65 -3.82 4.17
H 0.44 -2.51 4.39
H 1.23 -1.12 2.52
H 2.23 1.72 -2.30
H 3.93 3.15 -0.86
H 2.79 4.01 1.35

Harmonic vibrations (cm^-1): 22, 28, 36, 50, 61, 74, 85, 128, 147, 176, 210, 242, 283, 296, 338, 365, 380, 410, 436, 481, 526, 533, 591, 605, 623, 628, 655, 693, 706, 711, 725, 762, 777, 837, 842, 857, 868, 889, 913, 926, 935, 937, 951, 963, 986, 1004, 1014, 1018, 1019, 1042, 1051, 1059, 1087, 1098, 1100, 1121, 1157, 1172, 1190, 1200, 1216, 1237, 1259, 1269, 1295, 1317, 1321, 1326, 1342, 1352, 1360, 1385, 1400, 1459, 1460, 1481, 1487, 1489, 1532, 1578, 1632, 1652, 1688, 1689, 3026, 3044, 3051, 3078, 3132, 3138, 3143, 3146, 3170, 3171, 3185, 3194, 3205, 3206, 3222, 3233, 3236, 3254
Zero-point energy: 187.4 kcal/mol
Entropy at 298.15 K (vibrations below 60 cm^-1 counted as 60): 564.7 J/(mol K)
Rotational constants (GHz): 0.572, 0.235, 0.212

**C=C[C@@H](C[C@H](C=C)c1ccncc1)C(=O)O, C13H15NO2**

31
C=C[C@@H](C[C@H](C=C)c1ccncc1)C(=O)O C13H15NO2
C 0.66 0.67 -3.62
C 1.24 1.00 -2.47
C 0.54 0.99 -1.14
C 1.23 0.03 -0.17
C 0.53 -0.08 1.18
C 1.28 -0.93 2.17
C 2.42 -1.59 1.94
C -0.88 -0.60 1.01
C -1.12 -1.95 0.74
C -2.43 -2.38 0.55
N -3.50 -1.58 0.62
C -3.26 -0.29 0.89
C -1.99 0.24 1.09
C 0.56 2.39 -0.59
O 1.52 2.91 -0.07
O -0.61 3.04 -0.77
H 1.21 0.67 -4.55
H -0.38 0.38 -3.66
H 2.29 1.29 -2.45
H -0.50 0.70 -1.30
H 2.25 0.38 -0.02
H 1.28 -0.95 -0.64
H 0.46 0.92 1.61
H 0.82 -1.01 3.15
H 2.92 -1.56 0.99
H 2.88 -2.18 2.72
H -0.31 -2.65 0.68
H -2.64 -3.42 0.34
H -4.13 0.35 0.94
H -1.87 1.29 1.30
H -0.47 3.94 -0.44

Harmonic vibrations (cm^-1): 18, 34, 43, 53, 70, 84, 108, 133, 192, 210, 248, 259, 292, 346, 385, 390, 417, 475, 511, 563, 572, 613, 655, 671, 679, 693, 758, 770, 805, 836, 860, 888, 940, 947, 949, 977, 982, 997, 1004, 1010, 1018, 1024, 1029, 1092, 1099, 1107, 1138, 1152, 1171, 1214, 1231, 1243, 1262, 1276, 1305, 1314, 1320, 1331, 1353, 1378, 1391, 1419, 1446, 1456, 1460, 1486, 1530, 1609, 1645, 1690, 1690, 1809, 3018, 3046, 3087, 3103, 3146, 3146, 3158, 3159, 3169, 3171, 3188, 3191, 3242, 3244, 3757
Zero-point energy: 160.0 kcal/mol
Entropy at 298.15 K (vibrations below 60 cm^-1 counted as 60): 531.7 J/(mol K)
Rotational constants (GHz): 0.638, 0.397, 0.333

**C=C[C@@H](C[C@H](C=C)c1ccncc1)C(=O)OC, C14H17NO2**

34
C=C[C@@H](C[C@H](C=C)c1ccncc1)C(=O)OC C14H17NO2
C -1.47 0.15 3.41
C -1.70 -0.35 2.20
C -0.99 0.13 0.96
C -0.20 -1.02 0.32
C 0.59 -0.60 -0.92
C 1.24 -1.76 -1.63
C 1.22 -3.03 -1.25
C 1.63 0.45 -0.57
C 2.82 0.09 0.07
C 3.73 1.08 0.41
N 3.54 2.38 0.16
C 2.41 2.71 -0.45
C 1.43 1.80 -0.83
C -1.98 0.70 -0.04
O -1.94 1.82 -0.49
O -2.90 -0.21 -0.40
C -3.86 0.26 -1.35
H -1.98 -0.23 4.28
H -0.76 0.95 3.56
H -2.42 -1.15 2.06
H -0.32 0.95 1.22
H 0.49 -1.42 1.07
H -0.89 -1.82 0.06
H -0.10 -0.13 -1.63
H 1.78 -1.49 -2.53
H 0.71 -3.36 -0.35
H 1.73 -3.79 -1.83
H 3.03 -0.95 0.30
H 4.65 0.82 0.91
H 2.27 3.77 -0.65
H 0.52 2.14 -1.31
H -4.54 -0.57 -1.51
H -4.39 1.12 -0.96
H -3.36 0.54 -2.28

Harmonic vibrations (cm^-1): 25, 32, 54, 57, 67, 76, 94, 128, 152, 164, 193, 202, 233, 260, 302, 327, 348, 385, 386, 425, 494, 512, 569, 576, 638, 677, 681, 717, 763, 786, 810, 838, 853, 892, 939, 946, 951, 962, 982, 989, 998, 1005, 1010, 1022, 1028, 1069, 1089, 1094, 1110, 1149, 1161, 1185, 1200, 1219, 1226, 1243, 1257, 1276, 1306, 1312, 1321, 1328, 1336, 1361, 1380, 1390, 1446, 1457, 1462, 1478, 1492, 1496, 1508, 1530, 1608, 1645, 1690, 1691, 1788, 3012, 3043, 3065, 3086, 3100, 3146, 3146, 3148, 3158, 3164, 3169, 3172, 3180, 3189, 3196, 3240, 3243
Zero-point energy: 177.7 kcal/mol
Entropy at 298.15 K (vibrations below 60 cm^-1 counted as 60): 562.5 J/(mol K)
Rotational constants (GHz): 0.602, 0.321, 0.293

**C=C[C@H](C[C@H](C=C)C(=O)OC)c1ccncc1, C14H17NO2**

34
C=C[C@H](C[C@H](C=C)C(=O)OC)c1ccncc1 C14H17NO2
C 2.24 0.45 2.95
C 2.19 -0.25 1.81
C 0.95 -0.57 1.01
C 1.17 -0.14 -0.45
C 0.00 -0.51 -1.38
C -0.19 -1.99 -1.46
C -1.27 -2.62 -0.98
C 0.32 0.06 -2.74
O 1.01 -0.49 -3.57
O -0.20 1.28 -2.90
C 0.12 1.91 -4.14
C -0.31 0.01 1.60
C -0.61 1.37 1.51
C -1.79 1.84 2.08
N -2.66 1.07 2.73
C -2.36 -0.23 2.82
C -1.21 -0.79 2.28
H 3.18 0.61 3.45
H 1.35 0.87 3.40
H 3.11 -0.65 1.40
H 0.83 -1.66 1.01
H 1.33 0.94 -0.49
H 2.08 -0.61 -0.82
H -0.91 -0.03 -1.01
H 0.60 -2.55 -1.93
H -2.08 -2.08 -0.51
H -1.37 -3.69 -1.06
H -0.38 2.87 -4.12
H -0.25 1.31 -4.97
H 1.19 2.03 -4.24
H 0.05 2.06 1.00
H -2.04 2.89 2.01
H -3.07 -0.84 3.35
H -1.03 -1.85 2.38

Harmonic vibrations (cm^-1): 18, 24, 37, 53, 69, 89, 110, 116, 155, 170, 180, 215, 222, 257, 300, 323, 330, 385, 421, 442, 445, 484, 551, 613, 645, 668, 678, 755, 767, 771, 797, 838, 880, 888, 931, 946, 946, 970, 977, 988, 1004, 1010, 1022, 1025, 1040, 1055, 1089, 1092, 1106, 1109, 1148, 1186, 1200, 1222, 1230, 1238, 1244, 1269, 1277, 1316, 1323, 1336, 1355, 1367, 1381, 1402, 1448, 1453, 1466, 1480, 1494, 1496, 1508, 1532, 1609, 1647, 1688, 1693, 1790, 3025, 3037, 3066, 3079, 3091, 3139, 3141, 3149, 3154, 3166, 3169, 3172, 3181, 3189, 3194, 3236, 3242
Zero-point energy: 177.6 kcal/mol
Entropy at 298.15 K (vibrations below 60 cm^-1 counted as 60): 561.2 J/(mol K)
Rotational constants (GHz): 0.647, 0.292, 0.279

**C=C[C@@H](CC)C[C@H](C=C)C(N)=O, C10H17NO**

29
C=C[C@@H](CC)C[C@H](C=C)C(N)=O C10H17NO
C -0.16 -2.45 0.83
C -0.73 -1.53 0.04
C 0.01 -0.57 -0.84
C -0.29 -0.85 -2.32
C 0.20 -2.21 -2.79
C -0.37 0.87 -0.50
C -0.05 1.28 0.94
C -0.47 2.69 1.21
C -1.45 3.03 2.04
C 1.46 1.16 1.16
N 1.84 0.30 2.14
O 2.25 1.81 0.51
H -0.75 -3.12 1.43
H 0.92 -2.55 0.88
H -1.81 -1.47 0.01
H 1.08 -0.71 -0.68
H -1.37 -0.76 -2.48
H 0.18 -0.06 -2.91
H -0.27 -3.02 -2.24
H 1.28 -2.29 -2.65
H -0.01 -2.35 -3.85
H 0.17 1.55 -1.17
H -1.44 1.02 -0.67
H -0.58 0.61 1.63
H 0.08 3.45 0.66
H -2.00 2.28 2.60
H -1.73 4.06 2.18
H 1.18 -0.33 2.55
H 2.82 0.15 2.27

Harmonic vibrations (cm^-1): 34, 44, 60, 80, 97, 104, 118, 195, 219, 239, 251, 256, 296, 324, 332, 413, 440, 454, 512, 582, 633, 674, 703, 759, 776, 820, 865, 927, 934, 935, 967, 992, 1025, 1029, 1034, 1037, 1081, 1091, 1113, 1141, 1159, 1196, 1239, 1268, 1279, 1290, 1313, 1319, 1327, 1364, 1376, 1383, 1418, 1422, 1461, 1461, 1481, 1496, 1506, 1513, 1627, 1688, 1690, 1763, 3016, 3024, 3034, 3038, 3055, 3067, 3090, 3111, 3119, 3121, 3137, 3142, 3167, 3228, 3236, 3599, 3740
Zero-point energy: 159.5 kcal/mol
Entropy at 298.15 K (vibrations below 60 cm^-1 counted as 60): 503.0 J/(mol K)
Rotational constants (GHz): 1.242, 0.549, 0.519